Enthalpies of isomers, calculated (isolated molecules, 298.15 K)

C8H7F3O2 (±1 kJ/mol)

| isomer | relative enthalpy (kJ/mol) |
| --- | --- |
| C#C[C@@H](C=C)O/C=C/OC(F)(F)F | 0 |
| C#C[C@@H](C=C)O/C=C\OC(F)(F)F | 0 |

C9H11NO2S (±1 kJ/mol)

| isomer | relative enthalpy (kJ/mol) |
| --- | --- |
| CN(/C=C/c1cccs1)CC(=O)O | 0 |
| CN(/C=C\c1cccs1)CC(=O)O | 14 |

C6H9N3OS (±2 kJ/mol)

| isomer | relative enthalpy (kJ/mol) |
| --- | --- |
| CCSc1cnc(OC)nn1 | 0 |
| CN(C)CC(=O)c1nncs1 | 3 |

C11H16O (±0.9 kJ/mol)

| isomer | relative enthalpy (kJ/mol) |
| --- | --- |
| C=C(C)[C@H]1C=C[C@@H](COC)C=C1 | 0 |
| C=C(C)[C@H]1C=C[C@H](COC)C=C1 | 1 |

C12H21ClN2O2 (±1.1 kJ/mol)

| isomer | relative enthalpy (kJ/mol) |
| --- | --- |
| CC(C)[C@@H]1[C@@H](/C=N/O)CCO[C@@H]2CCN[C@]12Cl | 0 |
| CC(C)[C@@H]1[C@@H](/C=N\O)CCO[C@H]2CCN[C@]21Cl | 1 |
| CC(C)[C@@H]1[C@@H](/C=N/O)CCO[C@H]2CCN[C@@]21Cl | 2 |
| CC(C)[C@@H]1[C@@H](/C=N\O)CCO[C@@H]2CCN[C@]12Cl | 11 |

C12H17F2N3O (±1.2 kJ/mol)

| isomer | relative enthalpy (kJ/mol) |
| --- | --- |
| FC(F)[C@@H]1C[C@@H](COc2nc[nH]n2)[C@H]2CCC[C@H]21 | 0 |
| FC(F)[C@@H]1C[C@@H](COc2nc[nH]n2)[C@@H]2CCC[C@@H]21 | 2 |
| FC(F)[C@@H]1C[C@@H](COc2nc[nH]n2)[C@@H]2CCC[C@H]21 | 25 |
| FC(F)[C@@H]1C[C@@H](COc2nc[nH]n2)[C@H]2CCC[C@@H]21 | 37 |